Dissociation curves, computed (isolated molecules, molecules kept rigid in the shapes that they have in contact, zero with the same shapes far apart, from a machine-learned potential, ±0.4 kJ/mol):

C/C(Br)=N/O and COC=O, H···O:

distance (Å),energy (kJ/mol)
1.51,-3.1
1.71,-21.6
1.91,-25.5
2.11,-23.5
2.31,-19.7
2.61,-14.1
2.91,-9.7
3.41,-5.2
3.91,-2.9
4.91,-1.0
5.91,-0.3
7.91,0.0

CC(=O)/C=C/Br and C#N, O···H:

distance (Å),energy (kJ/mol)
1.63,-9.9
1.83,-21.6
2.03,-24.1
2.23,-22.8
2.43,-20.0
2.73,-15.7
3.03,-12.2
3.53,-8.0
4.03,-5.5
5.03,-2.9
6.03,-1.7
8.03,-0.8

C/C=C/C[SiH3] and Cc1ccccc1, Si···C:

distance (Å),energy (kJ/mol)
3.18,-9.5
3.38,-17.5
3.58,-19.4
3.78,-18.3
3.98,-16.1
4.28,-12.5
4.58,-9.3
5.08,-5.6
5.58,-3.5
6.58,-1.5
7.58,-0.7
9.58,-0.2

CC(=O)/C=C/Br and CNC(C)=O, Br···C:

distance (Å),energy (kJ/mol)
3.63,-22.3
3.83,-30.8
4.03,-32.8
4.23,-31.6
4.43,-29.0
4.73,-24.3
5.03,-19.7
5.53,-13.6
6.03,-9.3
7.03,-4.7
8.03,-2.6
10.03,-1.0